Computed deprotonation enthalpies (gas phase, 298.15 K, ±2 kJ/mol):

**O=C(O)CSSCC1CC1**

ion formed: atom; deprotonation enthalpy (kJ/mol)
O=C([O-])CSSCC1CC1: O; 1398
O=C(O)[CH-]SSCC1CC1: C; 1442

**NCCC(N)CC(F)(F)F**

[NH-]CCC(N)CC(F)(F)F: N; 1600
[NH-]C(CCN)CC(F)(F)F: N; 1601

**N#CCNC(=O)NCc1ccccc1**

N#CC[N-]C(=O)NCc1ccccc1: N; 1434
N#CCNC(=O)[N-]Cc1ccccc1: N; 1443
N#C[CH-]NC(=O)NCc1ccccc1: C; 1479

**C=CC(NC=CF)C(C)=O**

C=C[C-](NC=CF)C(C)=O: C; 1440
C=CC(NC=CF)C([CH2-])=O: C; 1489
C=CC([N-]C=CF)C(C)=O: N; 1496

**CC(C)c1nnn[nH]1**

CC(C)c1nnn[n-]1: N; 1387